## Reaction enthalpies from bond strengths (calculated, gas phase, 298.15 K, bond dissociation enthalpies in kcal/mol, from a machine-learned potential, ±0.5 kcal/mol)

NCN1CCC(F)CC1 + hydrogen chloride (Cl) → FC1CCN(Cl)CC1 + methylamine (CN)
Broken: N-C in NCN1CCC(F)CC1 76.8, Cl-H in hydrogen chloride (Cl) 103.0
Formed: N-Cl in FC1CCN(Cl)CC1 59.1, C-H in methylamine (CN) 92.7
ΔH = 179.8 - 151.8 = 28.0 kcal/mol

CC(=O)ON=CC(C)C + methane (C) → CN=CC(C)C + acetic acid (CC(=O)O)
Broken: N-O in CC(=O)ON=CC(C)C 50.3, C-H in methane (C) 104.7
Formed: N-C in CN=CC(C)C 73.9, O-H in acetic acid (CC(=O)O) 109.3
ΔH = 155.0 - 183.2 = -28.2 kcal/mol

COC1CCCC(C)C1 + hydrogen sulfide (S) → CC1CCCC(S)C1 + methanol (CO)
Broken: C-O in COC1CCCC(C)C1 86.5, S-H in hydrogen sulfide (S) 90.9
Formed: C-S in CC1CCCC(S)C1 75.0, O-H in methanol (CO) 104.7
ΔH = 177.4 - 179.7 = -2.3 kcal/mol

CC(=O)NC1C=CCOO1 + hydrogen chloride (Cl) → acetyl chloride (CC(=O)Cl) + NC1C=CCOO1
Broken: C-N in CC(=O)NC1C=CCOO1 96.5, Cl-H in hydrogen chloride (Cl) 103.0
Formed: C-Cl in acetyl chloride (CC(=O)Cl) 84.2, N-H in NC1C=CCOO1 103.9
ΔH = 199.5 - 188.1 = 11.4 kcal/mol